Reaction enthalpies from bond strengths, computed (gas phase, 298.15 K, bond dissociation enthalpies in kJ/mol, ±1.9 kJ/mol):

OCCC=CC[SiH3] + N -> NCO + CC=CC[SiH3]
Broken: C-C in OCCC=CC[SiH3] 303.0, N-H in N 448.6
Formed: C-N in NCO 368.7, C-H in CC=CC[SiH3] 361.5
ΔH = 751.6 - 730.2 = 21.4 kJ/mol